Effects of one substituent, computed (isolated molecules, 298.15 K, from a machine-learned potential, ±2 kJ/mol)

Bond dissociation enthalpy:

substituent: molecule, product, bond dissociation enthalpy (kJ/mol)
- silyl: CP(C)CC(=N)[SiH3], CP(C)CC(=[N])[SiH3] + [H], 354.5
- tert-butyl: CP(C)CC(=N)C(C)(C)C, CP(C)CC(=[N])C(C)(C)C + [H], 374.6
- H: CP(C)CC=N, CP(C)CC=[N] + [H], 376.2
- 4-methylphenyl: Cc1ccc(C(=N)CP(C)C)cc1, Cc1ccc(C(=[N])CP(C)C)cc1 + [H], 380.6
- 4-chlorophenyl: CP(C)CC(=N)c1ccc(Cl)cc1, CP(C)CC(=[N])c1ccc(Cl)cc1 + [H], 381.0
- 4-cyanophenyl: CP(C)CC(=N)c1ccc(C#N)cc1, CP(C)CC(=[N])c1ccc(C#N)cc1 + [H], 385.1
- difluoromethyl: CP(C)CC(=N)C(F)F, CP(C)CC(=[N])C(F)F + [H], 387.0
- chloro: CP(C)CC(=N)Cl, CP(C)CC(=[N])Cl + [H], 400.1
- amino: CP(C)CC(=N)N, CP(C)CC(=[N])N + [H], 401.9

substituent: molecule, product, bond dissociation enthalpy (kJ/mol)
- vinyl: C=CCC(N)CN(C)C, C=C[CH]C(N)CN(C)C + [H], 363.9
- phenyl: CN(C)CC(N)Cc1ccccc1, CN(C)CC(N)[CH]c1ccccc1 + [H], 369.9
- ethynyl: C#CCC(N)CN(C)C, C#C[CH]C(N)CN(C)C + [H], 375.6
- amino: CN(C)CC(N)CN, CN(C)CC(N)[CH]N + [H], 385.3
- formyl: CN(C)CC(N)CC=O, CN(C)CC(N)[CH]C=O + [H], 385.8
- acetamido: CC(=O)NCC(N)CN(C)C, CC(=O)N[CH]C(N)CN(C)C + [H], 386.1
- mercapto: CN(C)CC(N)CS, CN(C)CC(N)[CH]S + [H], 388.2
- dimethylamino: CN(C)CC(N)CN(C)C, CN(C)[CH]C(N)CN(C)C + [H], 388.3
- cyano: CN(C)CC(N)CC#N, CN(C)CC(N)[CH]C#N + [H], 389.9
- methylthio: CSCC(N)CN(C)C, CS[CH]C(N)CN(C)C + [H], 392.8
- hydroxy: CN(C)CC(N)CO, CN(C)CC(N)[CH]O + [H], 393.1
- acetyl: CC(=O)CC(N)CN(C)C, CC(=O)[CH]C(N)CN(C)C + [H], 396.5
- methoxycarbonyl: COC(=O)CC(N)CN(C)C, COC(=O)[CH]C(N)CN(C)C + [H], 399.1
- methoxy: COCC(N)CN(C)C, CO[CH]C(N)CN(C)C + [H], 399.7
- nitro: CN(C)CC(N)C[N+](=O)[O-], CN(C)CC(N)[CH][N+](=O)[O-] + [H], 405.7
- carbamoyl: CN(C)CC(N)CC(N)=O, CN(C)CC(N)[CH]C(N)=O + [H], 405.7
- carboxy: CN(C)CC(N)CC(=O)O, CN(C)CC(N)[CH]C(=O)O + [H], 407.8
- cyclopropyl: CN(C)CC(N)CC1CC1, CN(C)CC(N)[CH]C1CC1 + [H], 408.6
- tert-butyl: CN(C)CC(N)CC(C)(C)C, CN(C)CC(N)[CH]C(C)(C)C + [H], 409.0
- chloro: CN(C)CC(N)CCl, CN(C)CC(N)[CH]Cl + [H], 410.9
- acetoxy: CC(=O)OCC(N)CN(C)C, CC(=O)O[CH]C(N)CN(C)C + [H], 413.3
- bromo: CN(C)CC(N)CBr, CN(C)CC(N)[CH]Br + [H], 415.8
- methyl: CCC(N)CN(C)C, C[CH]C(N)CN(C)C + [H], 417.1
- ethyl: CCCC(N)CN(C)C, CC[CH]C(N)CN(C)C + [H], 417.4
- benzyl: CN(C)CC(N)CCc1ccccc1, CN(C)CC(N)[CH]Cc1ccccc1 + [H], 417.7
- isopropyl: CC(C)CC(N)CN(C)C, CC(C)[CH]C(N)CN(C)C + [H], 418.5
- methylsulfonyl: CN(C)CC(N)CS(C)(=O)=O, CN(C)CC(N)[CH]S(C)(=O)=O + [H], 418.8
- hydroxymethyl: CN(C)CC(N)CCO, CN(C)CC(N)[CH]CO + [H], 419.8
- aminomethyl: CN(C)CC(N)CCN, CN(C)CC(N)[CH]CN + [H], 420.8
- fluoro: CN(C)CC(N)CF, CN(C)CC(N)[CH]F + [H], 421.0
- H: CC(N)CN(C)C, [CH2]C(N)CN(C)C + [H], 427.1
- trifluoromethyl: CN(C)CC(N)CC(F)(F)F, CN(C)CC(N)[CH]C(F)(F)F + [H], 427.9

Proton affinity:

substituent: molecule, product, proton affinity (kJ/mol)
- nitro: CNc1cccc([N+](=O)[O-])c1, C[NH2+]c1cccc([N+](=O)[O-])c1, 867.8
- cyano: CNc1cccc(C#N)c1, C[NH2+]c1cccc(C#N)c1, 869.3
- methylsulfonyl: CNc1cccc(S(C)(=O)=O)c1, C[NH2+]c1cccc(S(C)(=O)=O)c1, 882.2
- trifluoromethyl: CNc1cccc(C(F)(F)F)c1, C[NH2+]c1cccc(C(F)(F)F)c1, 882.4
- formyl: CNc1cccc(C=O)c1, C[NH2+]c1cccc(C=O)c1, 891.9
- fluoro: CNc1cccc(F)c1, C[NH2+]c1cccc(F)c1, 892.8
- chloro: CNc1cccc(Cl)c1, C[NH2+]c1cccc(Cl)c1, 893.8
- bromo: CNc1cccc(Br)c1, C[NH2+]c1cccc(Br)c1, 894.3
- carboxy: CNc1cccc(C(=O)O)c1, C[NH2+]c1cccc(C(=O)O)c1, 898.3
- acetyl: CNc1cccc(C(C)=O)c1, C[NH2+]c1cccc(C(C)=O)c1, 903.9
- ethynyl: C#Cc1cccc(NC)c1, C#Cc1cccc([NH2+]C)c1, 904.6
- carbamoyl: CNc1cccc(C(N)=O)c1, C[NH2+]c1cccc(C(N)=O)c1, 906.0
- methoxycarbonyl: CNc1cccc(C(=O)OC)c1, C[NH2+]c1cccc(C(=O)OC)c1, 906.7
- mercapto: CNc1cccc(S)c1, C[NH2+]c1cccc(S)c1, 907.2
- H: CNc1ccccc1, C[NH2+]c1ccccc1, 912.5
- hydroxy: CNc1cccc(O)c1, C[NH2+]c1cccc(O)c1, 914.8
- vinyl: C=Cc1cccc(NC)c1, C=Cc1cccc([NH2+]C)c1, 915.1
- acetoxy: CNc1cccc(OC(C)=O)c1, C[NH2+]c1cccc(OC(C)=O)c1, 915.5
- phenyl: CNc1cccc(-c2ccccc2)c1, C[NH2+]c1cccc(-c2ccccc2)c1, 919.5
- methyl: CNc1cccc(C)c1, C[NH2+]c1cccc(C)c1, 920.4
- methoxy: CNc1cccc(OC)c1, C[NH2+]c1cccc(OC)c1, 921.6
- ethyl: CCc1cccc(NC)c1, CCc1cccc([NH2+]C)c1, 921.7
- methylthio: CNc1cccc(SC)c1, C[NH2+]c1cccc(SC)c1, 921.8
- isopropyl: CNc1cccc(C(C)C)c1, C[NH2+]c1cccc(C(C)C)c1, 923.0
- cyclopropyl: CNc1cccc(C2CC2)c1, C[NH2+]c1cccc(C2CC2)c1, 924.6
- hydroxymethyl: CNc1cccc(CO)c1, C[NH2+]c1cccc(CO)c1, 924.7
- tert-butyl: CNc1cccc(C(C)(C)C)c1, C[NH2+]c1cccc(C(C)(C)C)c1, 925.1
- benzyl: CNc1cccc(Cc2ccccc2)c1, C[NH2+]c1cccc(Cc2ccccc2)c1, 927.7
- amino: CNc1cccc(N)c1, C[NH2+]c1cccc(N)c1, 927.8
- acetamido: CNc1cccc(NC(C)=O)c1, C[NH2+]c1cccc(NC(C)=O)c1, 929.1
- aminomethyl: CNc1cccc(CN)c1, C[NH2+]c1cccc(CN)c1, 930.2
- dimethylamino: CNc1cccc(N(C)C)c1, C[NH2+]c1cccc(N(C)C)c1, 940.7